Calculated reaction thermochemistry (gas phase, 298.15 K, ±0.03 eV):

{"reaction": "CN(C)CCCC(C)(C)C + ClCl -> CN(CCl)CCCC(C)(C)C + Cl", "reaction_enthalpy_ev": -1.495}
{"reaction": "CN(C)CCCC(C)(C)C + ClCl -> CN(C)CCCC(C)(C)CCl + Cl", "reaction_enthalpy_ev": -1.276}
{"reaction": "CC(=O)NC(C)(C)CC(C)(C)C + ClCl -> CC(C)(C)CC(C)(C)NC(=O)CCl + Cl", "reaction_enthalpy_ev": -1.205}
{"reaction": "CC(=O)NC(C)(C)CC(C)(C)C + O -> CC(=O)O + CC(C)(C)CC(C)(C)N", "reaction_enthalpy_ev": 0.210}
{"reaction": "COC(=O)CC=CCC(=O)O + CN -> CNC(=O)CC=CCC(=O)OC + O", "reaction_enthalpy_ev": -0.410}
{"reaction": "COC(=O)CC=CCC(=O)O + [H][H] -> COC(=O)CCCCC(=O)O", "reaction_enthalpy_ev": -1.296}
{"reaction": "C#CCC(C)CC(N)=O + C -> C#CCCC + CCC(N)=O", "reaction_enthalpy_ev": 0.252}
{"reaction": "C#CCC(C)CC(N)=O + ClCl -> C#CCC(C)C(Cl)C(N)=O + Cl", "reaction_enthalpy_ev": -1.261}
{"reaction": "FC(F)(F)C1CCCC2CCCCC2O1 + ClCl -> FC(F)(F)C1OC2CCCCC2CCC1Cl + Cl", "reaction_enthalpy_ev": -1.137}
{"reaction": "FC(F)(F)C1CCCC2CCCCC2O1 + C -> CC1CCCC2CCCCC2O1 + FC(F)F", "reaction_enthalpy_ev": 0.288}
{"reaction": "Fc1ccc(C[SiH3])cc1 + ClCl -> Fc1ccc(C[SiH3])cc1Cl + Cl", "reaction_enthalpy_ev": -1.163}
{"reaction": "Fc1ccc(C[SiH3])cc1 + ClCl -> Fc1ccc(C([SiH3])Cl)cc1 + Cl", "reaction_enthalpy_ev": -1.138}